**Vibrations of C=C[C@@H](CC#N)S/C=C/c1ccncc1, C12H12N2S, calculated (gas phase, harmonic)**

Vibrational wavenumbers, cm⁻¹: 19, 26, 47, 78, 87, 116, 134, 142, 208, 242, 260, 285, 311, 364, 376, 384, 437, 512, 531, 551, 586, 611, 677, 726, 746, 803, 841, 858, 878, 882, 940, 941, 958, 974, 977, 985, 1004, 1008, 1021, 1026, 1090, 1108, 1151, 1206, 1215, 1242, 1264, 1271, 1278, 1301, 1324, 1331, 1364, 1383, 1443, 1457, 1479, 1529, 1594, 1642, 1652, 1685, 2302, 3054, 3065, 3104, 3154, 3156, 3163, 3172, 3173, 3174, 3194, 3198, 3246
Zero-point energy: 554.5 kJ/mol
Entropy at 298.15 K (vibrations below 60 cm^-1 counted as 60): 516.0 J/(mol K)
Rotational constants (GHz): 0.912, 0.258, 0.231